Computed enthalpies of isomers of C8H13N (gas phase, 298.15 K, ±0.4 kcal/mol)

isomer: enthalpy above the lowest of these (kcal/mol)
- C#C[C@@H]1CCN(CC)C1: 50.3
- C#C[C@@H]1CCCNCC1: 49.5
- C#C[C@@]1(C)CCCCN1: 43.2
- CCc1ccc(CC)[nH]1: 1.6
- CC(C)(C)c1ccc[nH]1: 0.7
- Cc1ccc(C(C)C)[nH]1: 0.0